Bonds broken and formed, calculated (gas phase, 298.15 K, bond dissociation enthalpies in kJ/mol, ±2 kJ/mol)

C#CC(CF)CC[N+](=O)[O-] + Cl → O=[N+]([O-])CCCl + C#CCCF: ΔH 38.5 kJ/mol
  broken: C-C in C#CC(CF)CC[N+](=O)[O-] 335.7, Cl-H in Cl 431.1
  formed: C-Cl in O=[N+]([O-])CCCl 349.4, C-H in C#CCCF 378.9

C#CC(CO)CCCl + C → CC#CC(CO)CCCl + [H][H]: ΔH 34.2 kJ/mol
  broken: C-H in C#CC(CO)CCCl 556.1, C-H in C 438.0
  formed: C-C in CC#CC(CO)CCCl 524.5, H-H in [H][H] 435.4

C#CCC(CCC#N)C(C)=O + N → CC(=O)C(CN)CCC#N + C#C: ΔH 53.3 kJ/mol
  broken: C-C in C#CCC(CCC#N)C(C)=O 520.2, N-H in N 448.6
  formed: C-N in CC(=O)C(CN)CCC#N 358.3, C-H in C#C 557.2

C#CCC(CCC#N)[N+](=O)[O-] + [H][H] → CCC#N + C#CCC[N+](=O)[O-]: ΔH -30.5 kJ/mol
  broken: C-C in C#CCC(CCC#N)[N+](=O)[O-] 370.8, H-H in [H][H] 435.4
  formed: C-H in CCC#N 430.4, C-H in C#CCC[N+](=O)[O-] 406.3

C#CCC(CCC(C)(C)C)C1CC1 + [H][H] → C#CCCC1CC1 + CCC(C)(C)C: ΔH -32.0 kJ/mol
  broken: C-C in C#CCC(CCC(C)(C)C)C1CC1 366.5, H-H in [H][H] 435.4
  formed: C-H in C#CCCC1CC1 412.4, C-H in CCC(C)(C)C 421.5